Tautomeric equilibria, calculated (gas phase, 298.15 K, machine-learned potential, ±0.016 eV)

{"tautomer_a": "COc1cc(O)no1", "tautomer_b": "COc1cc(=O)[nH]o1", "delta_h_a_to_b_ev": 0.078, "delta_g_a_to_b_ev": 0.078}
{"tautomer_a": "O=C(CO)NO", "tautomer_b": "O=CC(O)NO", "delta_h_a_to_b_ev": 0.550, "delta_g_a_to_b_ev": 0.568}
{"tautomer_a": "O=C(CO)NO", "tautomer_b": "OCC(O)=NO", "delta_h_a_to_b_ev": 0.108, "delta_g_a_to_b_ev": 0.088}
{"tautomer_a": "O=C(CO)NO", "tautomer_b": "OC=C(O)NO", "delta_h_a_to_b_ev": 0.919, "delta_g_a_to_b_ev": 0.911}
{"tautomer_a": "O=C(CO)NO", "tautomer_b": "O=NC(O)CO", "delta_h_a_to_b_ev": 1.031, "delta_g_a_to_b_ev": 1.039}
{"tautomer_a": "CCNC(=O)OCSC", "tautomer_b": "CCN=C(O)OCSC", "delta_h_a_to_b_ev": 0.866, "delta_g_a_to_b_ev": 0.882}
{"tautomer_a": "CC(=O)NCNCN", "tautomer_b": "CC(O)=NCNCN", "delta_h_a_to_b_ev": 0.489, "delta_g_a_to_b_ev": 0.532}
{"tautomer_a": "CC(=O)NCNCN", "tautomer_b": "C=C(O)NCNCN", "delta_h_a_to_b_ev": 1.031, "delta_g_a_to_b_ev": 1.120}
{"tautomer_a": "CN=CCC(=O)O", "tautomer_b": "CNC=CC(=O)O", "delta_h_a_to_b_ev": -0.271, "delta_g_a_to_b_ev": -0.252}
{"tautomer_a": "CN=CCC(=O)O", "tautomer_b": "CN=CC=C(O)O", "delta_h_a_to_b_ev": 0.295, "delta_g_a_to_b_ev": 0.357}
{"tautomer_a": "C[Si](C)(C)C[N+](=O)[O-]", "tautomer_b": "C[Si](C)(C)C=[N+]([O-])O", "delta_h_a_to_b_ev": 0.445, "delta_g_a_to_b_ev": 0.446}
{"tautomer_a": "CC(=O)NC1CO1", "tautomer_b": "C=C(O)NC1CO1", "delta_h_a_to_b_ev": 0.982, "delta_g_a_to_b_ev": 1.033}
{"tautomer_a": "CC(=O)NC1CO1", "tautomer_b": "CC(O)=NC1CO1", "delta_h_a_to_b_ev": 0.331, "delta_g_a_to_b_ev": 0.392}
{"tautomer_a": "CC(C)c1nnc(S)s1", "tautomer_b": "CC(C)c1n[nH]c(=S)s1", "delta_h_a_to_b_ev": -0.266, "delta_g_a_to_b_ev": -0.247}
{"tautomer_a": "O=C(O)C1COC(O)C1", "tautomer_b": "OC(O)=C1COC(O)C1", "delta_h_a_to_b_ev": 1.109, "delta_g_a_to_b_ev": 1.048}
{"tautomer_a": "COC(=O)CNCBr", "tautomer_b": "COC(O)=CNCBr", "delta_h_a_to_b_ev": 1.115, "delta_g_a_to_b_ev": 1.109}
{"tautomer_a": "CC(N)C(=O)NCC=O", "tautomer_b": "CC(=N)C(O)NCC=O", "delta_h_a_to_b_ev": 0.921, "delta_g_a_to_b_ev": 0.925}
{"tautomer_a": "CC(N)C(=O)NCC=O", "tautomer_b": "C=C(N)C(O)NCC=O", "delta_h_a_to_b_ev": 1.182, "delta_g_a_to_b_ev": 1.189}
{"tautomer_a": "CC(N)C(=O)NCC=O", "tautomer_b": "CC(N)C(O)=NCC=O", "delta_h_a_to_b_ev": 0.583, "delta_g_a_to_b_ev": 0.571}
{"tautomer_a": "CC(N)C(=O)NCC=O", "tautomer_b": "CC(N)=C(O)NCC=O", "delta_h_a_to_b_ev": 1.088, "delta_g_a_to_b_ev": 1.104}
{"tautomer_a": "O=C1CC1C(F)F", "tautomer_b": "OC1=CC1C(F)F", "delta_h_a_to_b_ev": 0.845, "delta_g_a_to_b_ev": 0.832}
{"tautomer_a": "O=C1CC1C(F)F", "tautomer_b": "OC1=C(C(F)F)C1", "delta_h_a_to_b_ev": 0.990, "delta_g_a_to_b_ev": 0.957}